# Conformers (calculated, isolated molecules, atoms numbered as in the SMILES, hydrogens last, from a machine-learned potential, ±0.004 eV)

## CCc1n[nH]c([C@H](F)C(C)(C)C)n1

conformer: shape | relative energy (eV)
- 1: C1-C2-C3-N4 117°; N5-C6-C7-F8 12°; C6-C7-C9-C10 53° | 0.000
- 2: C1-C2-C3-N4 -117°; N5-C6-C7-F8 13°; C6-C7-C9-C10 -68° | 0.003

## C=C[C@H](C#N)OC/C=C/c1ccccc1

- 1: C1-C2-C3-C4 -3°; C2-C3-O6-C7 -175°; C3-O6-C7-C8 63°; O6-C7-C8-C9 -117°; C8-C9-C10-C11 -168° | 0.000
- 2: C1-C2-C3-C4 -116°; C2-C3-O6-C7 180°; C3-O6-C7-C8 62°; O6-C7-C8-C9 -117°; C8-C9-C10-C11 -166° | 0.016
- 3: C1-C2-C3-C4 -115°; C2-C3-O6-C7 -179°; C3-O6-C7-C8 62°; O6-C7-C8-C9 -116°; C8-C9-C10-C11 10° | 0.016
- 4: C1-C2-C3-C4 0°; C2-C3-O6-C7 -153°; C3-O6-C7-C8 -61°; O6-C7-C8-C9 123°; C8-C9-C10-C11 28° | 0.044

## C=C[C@H](C#N)OC/C=C\c1ccccc1

- 1: C1-C2-C3-C4 -3°; C2-C3-O6-C7 -168°; C3-O6-C7-C8 72°; O6-C7-C8-C9 -117°; C8-C9-C10-C11 135° | 0.000
- 2: C1-C2-C3-C4 -1°; C2-C3-O6-C7 65°; C3-O6-C7-C8 -179°; O6-C7-C8-C9 144°; C8-C9-C10-C11 37° | 0.005
- 3: C1-C2-C3-C4 8°; C2-C3-O6-C7 58°; C3-O6-C7-C8 85°; O6-C7-C8-C9 -118°; C8-C9-C10-C11 130° | 0.010
- 4: C1-C2-C3-C4 -1°; C2-C3-O6-C7 -167°; C3-O6-C7-C8 65°; O6-C7-C8-C9 23°; C8-C9-C10-C11 -137° | 0.016
- 5: C1-C2-C3-C4 -1°; C2-C3-O6-C7 -151°; C3-O6-C7-C8 -73°; O6-C7-C8-C9 109°; C8-C9-C10-C11 56° | 0.040

## O=C(N[C@H]1Cc2cnoc2C1)S[C@H]1CCCN[C@@H]1B(O)O

- 1: O1-C2-N3-C4 7°; C2-N3-C4-C5 76°; O1-C2-S12-C13 -12°; C2-S12-C13-C14 154°; N17-C18-B19-O20 153°; S12 on C13 equatorial; B19 on C18 equatorial; hydrogen bond O21-H···N17 2.26 Å | 0.000
- 2: O1-C2-N3-C4 -8°; C2-N3-C4-C5 169°; O1-C2-S12-C13 -8°; C2-S12-C13-C14 -60°; N17-C18-B19-O20 165°; S12 on C13 equatorial; B19 on C18 equatorial; hydrogen bond O21-H···N17 2.14 Å | 0.166
- 3: O1-C2-N3-C4 -6°; C2-N3-C4-C5 -60°; O1-C2-S12-C13 -37°; C2-S12-C13-C14 -73°; N17-C18-B19-O20 -11°; S12 on C13 equatorial; B19 on C18 equatorial; hydrogen bond O20-H···N17 2.26 Å; hydrogen bond O21-H···O1 1.94 Å | 0.226
- 4: O1-C2-N3-C4 -4°; C2-N3-C4-C5 165°; O1-C2-S12-C13 -160°; C2-S12-C13-C14 120°; N17-C18-B19-O20 97°; S12 on C13 equatorial; B19 on C18 equatorial; hydrogen bond N3-H···O21 2.01 Å | 0.231
- 5: O1-C2-N3-C4 -3°; C2-N3-C4-C5 165°; O1-C2-S12-C13 117°; C2-S12-C13-C14 145°; N17-C18-B19-O20 114°; S12 on C13 equatorial; B19 on C18 equatorial | 0.480

## O=C(N[C@H]1Cc2cnoc2C1)S[C@@H]1CCCN[C@H]1B(O)O

- 1: O1-C2-N3-C4 -1°; C2-N3-C4-C5 137°; O1-C2-S12-C13 -7°; C2-S12-C13-C14 69°; N17-C18-B19-O20 -23°; S12 on C13 equatorial; B19 on C18 equatorial; hydrogen bond O20-H···N17 2.14 Å | 0.000
- 2: O1-C2-N3-C4 6°; C2-N3-C4-C5 87°; O1-C2-S12-C13 -1°; C2-S12-C13-C14 67°; N17-C18-B19-O20 -32°; S12 on C13 equatorial; B19 on C18 equatorial | 0.013
- 3: O1-C2-N3-C4 174°; C2-N3-C4-C5 155°; O1-C2-S12-C13 16°; C2-S12-C13-C14 79°; N17-C18-B19-O20 29°; S12 on C13 equatorial; B19 on C18 equatorial; hydrogen bond O21-H···O1 2.07 Å | 0.069
- 4: O1-C2-N3-C4 -4°; C2-N3-C4-C5 158°; O1-C2-S12-C13 178°; C2-S12-C13-C14 -80°; N17-C18-B19-O20 -115°; S12 on C13 equatorial; B19 on C18 equatorial | 0.200
- 5: O1-C2-N3-C4 8°; C2-N3-C4-C5 84°; O1-C2-S12-C13 0°; C2-S12-C13-C14 -85°; N17-C18-B19-O20 -75°; S12 on C13 equatorial; B19 on C18 equatorial | 0.209

## C=CCC[C@H](CN)CS

- 1: C1-C2-C3-C4 118°; C2-C3-C4-C5 175°; C3-C4-C5-C6 -165°; C4-C5-C6-N7 -61°; C5-C6-N7-H20 77° | 0.000
- 2: C1-C2-C3-C4 -112°; C2-C3-C4-C5 -59°; C3-C4-C5-C6 -57°; C4-C5-C6-N7 -59°; C5-C6-N7-H20 74° | 0.034
- 3: C1-C2-C3-C4 -125°; C2-C3-C4-C5 89°; C3-C4-C5-C6 -58°; C4-C5-C6-N7 -59°; C5-C6-N7-H20 -161° | 0.051
- 4: C1-C2-C3-C4 -117°; C2-C3-C4-C5 -175°; C3-C4-C5-C6 71°; C4-C5-C6-N7 172°; C5-C6-N7-H20 80° | 0.060
- 5: C1-C2-C3-C4 -131°; C2-C3-C4-C5 68°; C3-C4-C5-C6 51°; C4-C5-C6-N7 58°; C5-C6-N7-H20 -70° | 0.062